Computed enthalpies of isomers (gas phase, 298.15 K)

**C11H13F3 (±3 kJ/mol)**

isomer: relative enthalpy (kJ/mol)
CC(C)(Cc1ccccc1)C(F)(F)F: 0
Cc1ccc(CCCC(F)(F)F)cc1: 1
C[C@H](CCC(F)(F)F)c1ccccc1: 6
C[C@H](CCc1ccccc1)C(F)(F)F: 7
C[C@H](Cc1ccccc1)CC(F)(F)F: 9
FC(F)(F)CCCCc1ccccc1: 12
CC(C)[C@H](c1ccccc1)C(F)(F)F: 16
CC[C@H](C)c1ccc(C(F)(F)F)cc1: 16
CC(C)(CC(F)(F)F)c1ccccc1: 18
CCCCc1ccc(C(F)(F)F)cc1: 21
FC(F)(F)[C@@H]1C=C[C@H](C2CCC2)C=C1: 183
C=C[C@H](C#CC)C[C@@H](C=C)C(F)(F)F: 295

**C7H15NO (±1.7 kJ/mol)**

CC(C)N1CC[C@H](O)C1: 0
CC[C@H]1CCN(CO)C1: 6
CCN1CC[C@H](CO)C1: 9
CC(C)[C@H]1CNCCO1: 11
CCN1CCO[C@H](C)C1: 21
CC[C@H]1CN(C)CCO1: 25
CC(C)N1CCOCC1: 38
CC(C)[C@H]1CCN(O)C1: 114

**C15H22N2O (±1.2 kJ/mol)**

C[C@H]1CCCCN(C)[C@@H]1NC(=O)c1ccccc1: 0
C[C@H]1CCCCN(C)[C@H]1NC(=O)c1ccccc1: 10

**C6H7NO2S (±1.9 kJ/mol)**

N#CCCOC(=O)/C=C\S: 0
CSC(=O)/C=C\[C@H](O)C#N: 50
C[S@](=O)CC(=O)/C=C/C#N: 119
CS(=O)(=O)CC=C=CC#N: 169
CS(=O)(=O)C=C=CCC#N: 177
O=[N+]([O-])/C=C/C=C/C=C/S: 342

**C9H14O3S (±2 kJ/mol)**

C=C(C)C(=C)CO/C=C/S(C)(=O)=O: 0
C=C(CO/C=C\[S@](C)=O)CC(C)=O: 6

**C12H17N (±1 kJ/mol)**

CC(C)[C@H]1N[C@@H]1Cc1ccccc1: 0
CC(C)[C@H]1N[C@H]1Cc1ccccc1: 3